Molecules relaxed and distorted: calculated positions (Å); atoms in the order of the SMILES, hydrogens last

## O=C=C(CB(O)O)C(F)(F)F

71.7 kcal/mol higher:
{"atoms": ["O", "C", "C", "C", "B", "O", "O", "C", "F", "F", "F", "H", "H", "H", "H"],
 "positions": [[1.15, 2.27, 1.302], [0.775, 1.414, 0.625], [0.262, 0.803, -0.516], [-0.225, -0.631, -0.515], [-0.26, -1.324, 1.06], [-0.618, -2.765, 0.92], [0.011, -0.574, 2.098], [0.197, 1.482, -1.667], [0.956, 0.893, -2.74], [0.621, 2.717, -1.649], [-1.047, 1.555, -2.235], [0.31, -1.099, -1.07], [-1.446, -0.502, -0.719], [-0.667, -3.055, 1.926], [0.134, -1.056, 2.97]]}

Relaxed:
{"atoms": ["O", "C", "C", "C", "B", "O", "O", "C", "F", "F", "F", "H", "H", "H", "H"],
 "positions": [[1.133, 2.168, 1.405], [0.703, 1.507, 0.559], [0.223, 0.797, -0.449], [-0.291, -0.615, -0.38], [-0.285, -1.318, 1.026], [-0.641, -2.633, 1.058], [0.061, -0.581, 2.12], [0.196, 1.489, -1.763], [0.906, 0.828, -2.69], [0.689, 2.731, -1.694], [-1.051, 1.581, -2.253], [0.274, -1.24, -1.075], [-1.321, -0.636, -0.75], [-0.653, -3.04, 1.924], [0.057, -1.036, 2.963]]}

## CC(C)(C)CC(=O)CC(=O)N=[N+]=[N-]

186.6 kcal/mol higher:
{"atoms": ["C", "C", "C", "C", "C", "C", "O", "C", "C", "O", "N", "N", "N", "H", "H", "H", "H", "H", "H", "H", "H", "H", "H", "H", "H", "H"],
 "positions": [[1.513, -0.146, -1.586], [0.057, 0.031, -1.525], [-0.799, -0.894, -1.068], [-0.554, 0.756, -2.924], [-0.053, 1.348, -0.561], [0.443, 0.931, 0.92], [1.623, 0.837, 1.269], [-0.636, 0.568, 1.862], [-0.272, -0.076, 3.14], [0.027, 0.641, 4.137], [0.125, -1.459, 2.806], [0.603, -1.813, 3.866], [0.996, -2.55, 4.834], [1.964, 0.741, -2.084], [1.772, -0.589, -0.828], [1.703, -1.091, -2.457], [-0.402, -1.417, -0.116], [-0.635, -1.827, -1.664], [-1.967, -0.713, -0.959], [-0.188, 1.621, -3.263], [-0.331, -0.306, -3.315], [-1.693, 0.866, -2.576], [0.542, 2.128, -0.831], [-1.206, 1.752, -0.589], [-1.446, 1.782, 2.087], [-1.537, 0.041, 1.517]]}

Relaxed:
{"atoms": ["C", "C", "C", "C", "C", "C", "O", "C", "C", "O", "N", "N", "N", "H", "H", "H", "H", "H", "H", "H", "H", "H", "H", "H", "H", "H"],
 "positions": [[1.514, -0.245, -1.68], [0.044, 0.127, -1.504], [-0.74, -1.096, -1.032], [-0.519, 0.602, -2.842], [-0.101, 1.294, -0.501], [0.321, 0.928, 0.9], [1.481, 0.874, 1.237], [-0.797, 0.633, 1.895], [-0.251, -0.022, 3.129], [-0.071, 0.525, 4.185], [0.039, -1.394, 2.879], [0.577, -1.942, 3.867], [1.065, -2.511, 4.702], [2.093, 0.612, -2.025], [1.955, -0.593, -0.749], [1.605, -1.039, -2.423], [-0.345, -1.492, -0.095], [-0.675, -1.889, -1.777], [-1.796, -0.858, -0.889], [0.012, 1.485, -3.197], [-0.414, -0.181, -3.594], [-1.578, 0.85, -2.757], [0.53, 2.121, -0.832], [-1.14, 1.63, -0.495], [-1.259, 1.58, 2.174], [-1.549, 0.003, 1.424]]}

## O=S(=O)(O)OCBr

Relaxed:
{"atoms": ["O", "S", "O", "O", "O", "C", "Br", "H", "H", "H"],
 "positions": [[-1.217, 0.592, -2.013], [-0.785, -0.167, -0.906], [-0.543, -1.556, -0.95], [-1.79, 0.042, 0.292], [0.507, 0.567, -0.375], [1.219, -0.124, 0.656], [2.474, 1.115, 1.398], [-2.176, 0.925, 0.22], [1.766, -0.956, 0.232], [0.544, -0.434, 1.445]]}

2.4 kcal/mol higher:
{"atoms": ["O", "S", "O", "O", "O", "C", "Br", "H", "H", "H"],
 "positions": [[-1.211, 0.611, -2.007], [-0.832, -0.17, -0.912], [-0.554, -1.572, -0.953], [-1.774, 0.028, 0.308], [0.509, 0.561, -0.404], [1.205, -0.099, 0.668], [2.463, 1.114, 1.404], [-2.156, 0.94, 0.237], [1.779, -0.913, 0.242], [0.535, -0.429, 1.446]]}

## N#C[C@@H]1C(=O)NC(=O)[C@H]1c1ccc([N+](=O)[O-])cc1

181.1 kcal/mol higher:
{"atoms": ["N", "C", "C", "C", "O", "N", "C", "O", "C", "C", "C", "C", "C", "N", "O", "O", "C", "C", "H", "H", "H", "H", "H", "H", "H"],
 "positions": [[2.131, 3.396, 0.059], [1.046, 2.904, -0.37], [-0.037, 2.109, -0.709], [-1.061, 3.089, -1.259], [-1.032, 3.97, -2.012], [-2.259, 2.418, -0.788], [-2.148, 1.291, 0.091], [-2.839, 0.752, 0.657], [-0.557, 1.256, 0.27], [-0.059, -0.133, 0.434], [-0.624, -1.104, -0.491], [-0.087, -2.415, -0.338], [1.021, -2.658, 0.464], [1.612, -4.069, 0.434], [2.563, -4.245, 0.989], [1.057, -4.914, -0.463], [1.54, -1.719, 1.307], [0.955, -0.302, 1.254], [0.293, 1.43, -1.746], [-3.135, 2.709, -1.075], [-0.396, 1.684, 1.222], [-1.344, -0.909, -0.986], [-0.523, -3.328, -1.131], [2.459, -1.958, 1.822], [1.322, 0.282, 1.77]]}

Relaxed:
{"atoms": ["N", "C", "C", "C", "O", "N", "C", "O", "C", "C", "C", "C", "C", "N", "O", "O", "C", "C", "H", "H", "H", "H", "H", "H", "H"],
 "positions": [[2.111, 3.46, 0.095], [1.191, 2.891, -0.314], [0.029, 2.133, -0.756], [-1.116, 3.025, -1.253], [-1.034, 3.989, -1.958], [-2.279, 2.458, -0.768], [-2.099, 1.389, 0.096], [-2.979, 0.724, 0.569], [-0.6, 1.261, 0.353], [-0.074, -0.145, 0.398], [-0.607, -1.142, -0.418], [-0.061, -2.417, -0.421], [1.023, -2.675, 0.403], [1.61, -4.022, 0.401], [2.57, -4.22, 1.129], [1.102, -4.857, -0.332], [1.572, -1.709, 1.229], [1.013, -0.438, 1.221], [0.322, 1.505, -1.601], [-3.192, 2.807, -1.014], [-0.426, 1.744, 1.317], [-1.465, -0.935, -1.044], [-0.459, -3.204, -1.041], [2.416, -1.954, 1.856], [1.43, 0.332, 1.856]]}